# Torsional energies of CCC(C)(C)[C@@H]1CO1 (calculated, isolated molecules, the rest relaxed at each angle, atoms numbered as in the SMILES, hydrogens last, from a machine-learned potential, ±0.1 kcal/mol)

| C1-C2-C3-C4 angle (degrees) | relative energy (kcal/mol) |
| --- | --- |
| -120 | 4.9 |
| -60 | 0.0 |
| 0 | 4.7 |
| 60 | 0.2 |
| 120 | 4.6 |
| 180 | 0.7 |